# Conformers, computed (isolated molecules, atoms numbered as in the SMILES, hydrogens last, ±0.004 eV)

## FC(F)C1=CCC[C@H]1Cl

{"conformer": "1", "shape": "F1-C2-C4-C5 9°", "relative_energy_ev": 0.000}
{"conformer": "2", "shape": "F1-C2-C4-C5 0°", "relative_energy_ev": 0.041}
{"conformer": "3", "shape": "F1-C2-C4-C5 5°", "relative_energy_ev": 0.100}

## FC(F)[C@H]1CCC=C1C(F)(F)F

{"conformer": "1", "shape": "F1-C2-C4-C5 -52°; C7-C8-C9-F10 -4°", "relative_energy_ev": 0.000}
{"conformer": "2", "shape": "F1-C2-C4-C5 -56°; C7-C8-C9-F10 -2°", "relative_energy_ev": 0.036}
{"conformer": "3", "shape": "F1-C2-C4-C5 61°; C7-C8-C9-F10 -140°", "relative_energy_ev": 0.085}

## FC(F)[C@H]1CCC=C1c1cccs1

{"conformer": "1", "shape": "F1-C2-C4-C5 68°; C7-C8-C9-C10 -171°", "relative_energy_ev": 0.000}
{"conformer": "2", "shape": "F1-C2-C4-C5 69°; C7-C8-C9-C10 16°", "relative_energy_ev": 0.036}
{"conformer": "3", "shape": "F1-C2-C4-C5 -177°; C7-C8-C9-C10 23°", "relative_energy_ev": 0.113}
{"conformer": "4", "shape": "F1-C2-C4-C5 56°; C7-C8-C9-C10 -46°", "relative_energy_ev": 0.143}

## FC1=CCC[C@H]1Cc1ccccc1

{"conformer": "1", "shape": "C5-C6-C7-C8 53°; C6-C7-C8-C9 -97°", "relative_energy_ev": 0.000}
{"conformer": "2", "shape": "C5-C6-C7-C8 -66°; C6-C7-C8-C9 -76°", "relative_energy_ev": 0.027}
{"conformer": "3", "shape": "C5-C6-C7-C8 54°; C6-C7-C8-C9 -100°", "relative_energy_ev": 0.032}
{"conformer": "4", "shape": "C5-C6-C7-C8 -170°; C6-C7-C8-C9 -105°", "relative_energy_ev": 0.090}
{"conformer": "5", "shape": "C5-C6-C7-C8 -164°; C6-C7-C8-C9 174°", "relative_energy_ev": 0.155}

## FC1=CCC[C@H]1Oc1ccccc1

{"conformer": "1", "shape": "C5-C6-O7-C8 -158°; C6-O7-C8-C9 167°", "relative_energy_ev": 0.000}
{"conformer": "2", "shape": "C5-C6-O7-C8 -155°; C6-O7-C8-C9 -15°", "relative_energy_ev": 0.004}
{"conformer": "3", "shape": "C5-C6-O7-C8 56°; C6-O7-C8-C9 -101°", "relative_energy_ev": 0.042}

## F[C@H]1CCC=C1[C@@H]1CO1

{"conformer": "1", "shape": "C5-C6-C7-C8 70°", "relative_energy_ev": 0.000}
{"conformer": "2", "shape": "C5-C6-C7-C8 -39°", "relative_energy_ev": 0.044}